# Electron affinities of radicals, computed (isolated molecules, 298.15 K, machine-learned potential, ±0.5 kcal/mol)

radical,anion,electron affinity (kcal/mol)
[O]c1ccc(F)s1,[O-]c1ccc(F)s1,48.4
O=C(C=CC(O)[S])C(F)(F)F,O=C(C=CC(O)[S-])C(F)(F)F,73.8
CSc1cc([N+](=O)[O-])cc2c1SC(C(C)C)CC2[S],CSc1cc([N+](=O)[O-])cc2c1SC(C(C)C)CC2[S-],68.0